# Conformers of C=C[C@@H](CC(=O)O)C[C@H](C=C)c1ccc(N)cc1, computed (gas phase, atoms numbered as in the SMILES, hydrogens last, machine-learned potential, ±0.4 kJ/mol)

{"conformer": "1", "shape": "C1-C2-C3-C4 117°; C2-C3-C4-C5 -170°; C3-C4-C5-O6 10°; C4-C5-O7-H25 -178°; C2-C3-C8-C9 63°", "relative_energy_kj_per_mol": 0.00}
{"conformer": "2", "shape": "C1-C2-C3-C4 115°; C2-C3-C4-C5 63°; C3-C4-C5-O6 -6°; C4-C5-O7-H25 179°; C2-C3-C8-C9 64°", "relative_energy_kj_per_mol": 3.04}
{"conformer": "3", "shape": "C1-C2-C3-C4 119°; C2-C3-C4-C5 -54°; C3-C4-C5-O6 118°; C4-C5-O7-H25 179°; C2-C3-C8-C9 178°", "relative_energy_kj_per_mol": 7.41}
{"conformer": "4", "shape": "C1-C2-C3-C4 112°; C2-C3-C4-C5 65°; C3-C4-C5-O6 2°; C4-C5-O7-H25 -180°; C2-C3-C8-C9 164°", "relative_energy_kj_per_mol": 7.73}
{"conformer": "5", "shape": "C1-C2-C3-C4 121°; C2-C3-C4-C5 -175°; C3-C4-C5-O6 31°; C4-C5-O7-H25 -178°; C2-C3-C8-C9 -79°", "relative_energy_kj_per_mol": 9.61}